Conformers, calculated (gas phase, atoms numbered as in the SMILES, hydrogens last, from a machine-learned potential, ±0.1 kcal/mol):

**C#CNC(=S)Nc1ccc(N)cc1**

{"conformer": "1", "shape": "C2-N3-C4-S5 -179°; N3-C4-N6-C7 -180°; C4-N6-C7-C8 -4°; C9-C10-N11-H19 26°", "delta_e_kcal_per_mol": 0.00}
{"conformer": "2", "shape": "C2-N3-C4-S5 1°; N3-C4-N6-C7 4°; C4-N6-C7-C8 69°; C9-C10-N11-H19 -25°", "delta_e_kcal_per_mol": 2.15}
{"conformer": "3", "shape": "C2-N3-C4-S5 -154°; N3-C4-N6-C7 28°; C4-N6-C7-C8 44°; C9-C10-N11-H19 -157°", "delta_e_kcal_per_mol": 2.66}
{"conformer": "4", "shape": "C2-N3-C4-S5 2°; N3-C4-N6-C7 179°; C4-N6-C7-C8 59°; C9-C10-N11-H19 -27°", "delta_e_kcal_per_mol": 5.81}

**FC(F)(F)C1Cc2nccnc2C1**

{"conformer": "1", "shape": "F1-C2-C5-C6 -61°", "delta_e_kcal_per_mol": 0.00}
{"conformer": "2", "shape": "F1-C2-C5-C6 -59°", "delta_e_kcal_per_mol": 0.40}

**NNc1cc(C#Cc2ccn[nH]2)c2[nH]nnc2n1**

{"conformer": "1", "shape": "H19-N1-N2-C3 -27°; N1-N2-C3-C4 168°", "delta_e_kcal_per_mol": 0.00}
{"conformer": "2", "shape": "H19-N1-N2-C3 27°; N1-N2-C3-C4 -168°", "delta_e_kcal_per_mol": 0.06}
{"conformer": "3", "shape": "H19-N1-N2-C3 -86°; N1-N2-C3-C4 -168°", "delta_e_kcal_per_mol": 0.07}
{"conformer": "4", "shape": "H19-N1-N2-C3 26°; N1-N2-C3-C4 -167°", "delta_e_kcal_per_mol": 0.13}
{"conformer": "5", "shape": "H19-N1-N2-C3 -145°; N1-N2-C3-C4 27°", "delta_e_kcal_per_mol": 1.20}